Distorted molecules: calculated positions (Å) and forces (eV/Å, ±0.009); atoms in the order of the SMILES, hydrogens last

O/N=C(/S)CC(F)(F)F

Energy above the relaxed shape: 0.376 eV

atom	x (Å)	y (Å)	z (Å)	Fx (eV/Å)	Fy (eV/Å)	Fz (eV/Å)
O1	1.699	1.374	0.044	-0.769	-1.281	0.582
N2	0.449	1.625	-0.515	-0.993	0.656	-0.105
C3	-0.490	0.837	-0.120	1.193	-1.528	-0.141
S4	-2.117	0.955	-0.775	0.661	0.899	-0.160
C5	-0.184	-0.405	0.725	-2.304	2.796	2.616
C6	0.024	-1.640	-0.004	2.028	-0.848	-0.354
F7	1.125	-1.552	-0.781	-0.629	-0.078	-0.425
F8	-1.019	-2.009	-0.744	0.320	-0.096	0.132
F9	0.321	-2.600	0.883	-0.548	-0.530	-0.056
H10	2.209	2.093	-0.280	0.578	0.889	-0.455
H11	-1.769	2.101	-1.418	-0.424	-0.368	0.095
H12	0.614	-0.100	1.429	-0.008	-0.787	-0.770
H13	-1.069	-0.606	1.418	0.894	0.275	-0.959

O=C(O)N(Cl)C1CC1

Energy above the relaxed shape: 2.240 eV

atom	x (Å)	y (Å)	z (Å)	Fx (eV/Å)	Fy (eV/Å)	Fz (eV/Å)
O1	0.847	-1.997	-0.553	-5.482	0.971	-0.964
C2	-0.322	-1.541	-0.823	2.274	-0.081	-1.750
O3	-1.391	-2.118	-1.641	4.230	-1.660	2.049
N4	-0.660	-0.216	-0.609	0.515	-0.896	0.919
Cl5	-1.841	0.555	-1.451	-1.653	0.411	-1.091
C6	0.300	0.681	-0.143	4.902	-1.261	-1.132
C7	0.098	1.692	0.810	-5.022	-6.000	3.032
C8	0.791	0.440	1.320	4.579	2.579	-2.169
H9	-0.928	-3.007	-1.801	-1.352	1.479	0.024
H10	1.122	1.037	-0.880	-1.294	-1.400	0.900
H11	-0.872	1.629	1.216	-1.227	0.808	0.376
H12	0.531	2.522	0.844	3.505	6.650	-0.269
H13	1.957	0.563	1.515	-2.645	-0.428	-0.699
H14	0.366	-0.222	1.987	-1.331	-1.172	0.773

C#C[C@H](C=C)CCC=C

Energy above the relaxed shape: 10.741 eV

atom	x (Å)	y (Å)	z (Å)	Fx (eV/Å)	Fy (eV/Å)	Fz (eV/Å)
C1	2.189	2.527	1.042	14.704	20.930	5.006
C2	1.629	1.620	0.958	-12.586	-17.758	-5.032
C3	0.719	0.622	0.324	-0.942	-2.435	3.346
C4	1.211	-0.760	1.024	14.769	20.132	-18.875
C5	0.747	-1.591	1.568	-14.948	-12.934	11.530
C6	0.584	0.493	-1.234	-3.209	8.694	5.488
C7	-0.362	-0.357	-1.714	-4.502	-5.348	-0.797
C8	-1.738	-0.105	-1.297	-8.035	0.093	5.178
C9	-2.774	-0.982	-0.370	13.023	-0.526	-6.046
H10	2.948	3.387	1.510	-2.719	-2.770	-1.961
H11	-0.297	0.806	0.700	0.121	0.077	0.153
H12	2.288	-0.891	0.314	-1.913	0.089	2.628
H13	-0.316	-1.234	1.719	0.418	-1.593	1.051
H14	1.133	-2.410	1.921	1.593	-4.499	1.670
H15	0.042	1.617	-1.471	2.560	-2.372	0.089
H16	1.496	0.314	-1.441	6.320	-0.635	-3.015
H17	-0.442	-0.206	-2.791	0.546	-1.051	-0.331
H18	-0.269	-1.393	-1.287	0.725	0.203	-1.378
H19	-2.238	0.918	-1.337	1.164	-0.990	-0.676
H20	-2.106	-1.927	-0.190	-2.177	1.294	0.152
H21	-3.643	-0.822	0.023	-4.911	1.398	1.819

CN(C)[C@H](O)/C=C\C(=O)Br

Energy above the relaxed shape: 2.835 eV

atom	x (Å)	y (Å)	z (Å)	Fx (eV/Å)	Fy (eV/Å)	Fz (eV/Å)
C1	-2.176	0.204	-0.403	-2.118	2.058	0.118
N2	-1.199	-0.032	0.659	0.821	-0.616	-2.215
C3	-1.462	0.768	1.784	-2.826	-10.546	4.284
C4	0.192	0.069	0.175	-2.122	2.330	-0.044
O5	0.356	1.499	-0.373	1.052	-1.704	0.473
C6	0.410	-0.951	-0.936	5.670	0.288	2.085
C7	1.796	-1.254	-1.212	-3.949	1.929	1.342
C8	2.979	-0.477	-0.627	-1.122	-6.369	-4.534
O9	3.050	0.507	-0.088	0.299	5.054	3.094
Br10	4.639	-1.495	-1.196	-0.215	0.244	0.331
H11	-3.309	-0.052	-0.017	2.944	-0.229	-1.107
H12	-1.777	-0.299	-1.337	-1.360	0.719	0.991
H13	-2.356	1.391	-0.589	0.882	-2.504	0.019
H14	-2.559	0.401	2.242	2.569	1.264	-1.300
H15	-1.424	1.681	1.676	0.257	9.295	-1.248
H16	-0.790	0.408	2.577	0.000	0.533	-0.050
H17	0.836	0.026	1.090	-0.257	-0.421	-1.083
H18	1.328	1.661	-0.431	-1.176	-0.245	0.147
H19	-0.359	-1.661	-1.133	-0.313	-0.203	-0.615
H20	1.925	-2.057	-1.870	0.967	-0.878	-0.686